Bond strengths, computed (isolated molecules, 298.15 K, ±0.5 kcal/mol):

**C#Cc1ccc(C(=O)OC)s1**

bond	radicals formed	bond dissociation enthalpy (kcal/mol)
C-C	[C]#C + COC(=O)c1cc[c]s1	143.7
C-C	C#Cc1cc[c]s1 + CO[C]=O	112.2
C-O	C#Cc1ccc([C]=O)s1 + methoxy radical, C[O]	99.6
C-O	C#Cc1ccc(C([O])=O)s1 + methyl radical, [CH3]	89.1
C-H	[C]#Cc1ccc(C(=O)OC)s1 + hydrogen atom, [H]	128.0
C-H	C#Cc1[c]cc(C(=O)OC)s1 + hydrogen atom, [H]	116.9
C-H	C#Cc1c[c]c(C(=O)OC)s1 + hydrogen atom, [H]	117.1
C-H	C#Cc1ccc(C(=O)O[CH2])s1 + hydrogen atom, [H]	99.3

**C#Cc1ccc(C(C)=O)s1**

bond	radicals formed	bond dissociation enthalpy (kcal/mol)
C-C	[C]#C + CC(=O)c1cc[c]s1	143.7
C-C	C#Cc1cc[c]s1 + acetyl radical, C[C]=O	103.6
C-C	C#Cc1ccc([C]=O)s1 + methyl radical, [CH3]	85.4
C-H	[C]#Cc1ccc(C(C)=O)s1 + hydrogen atom, [H]	128.4
C-H	C#Cc1[c]cc(C(C)=O)s1 + hydrogen atom, [H]	116.6
C-H	C#Cc1c[c]c(C(C)=O)s1 + hydrogen atom, [H]	115.4
C-H	C#Cc1ccc(C([CH2])=O)s1 + hydrogen atom, [H]	96.7

**C#Cc1ccc(C(C)C)s1**

bond	radicals formed	bond dissociation enthalpy (kcal/mol)
C-C	[C]#C + CC(C)c1cc[c]s1	144.4
C-C	C#Cc1cc[c]s1 + isopropyl radical, C[CH]C	106.4
C-C	C#Cc1ccc([CH]C)s1 + methyl radical, [CH3]	72.3
C-H	[C]#Cc1ccc(C(C)C)s1 + hydrogen atom, [H]	124.9
C-H	C#Cc1[c]cc(C(C)C)s1 + hydrogen atom, [H]	116.3
C-H	C#Cc1c[c]c(C(C)C)s1 + hydrogen atom, [H]	115.5
C-H	C#Cc1ccc([C](C)C)s1 + hydrogen atom, [H]	81.4
C-H	C#Cc1ccc(C([CH2])C)s1 + hydrogen atom, [H]	101.9

**C#Cc1ccc(C(N)=O)s1**

bond	radicals formed	bond dissociation enthalpy (kcal/mol)
C-C	[C]#C + NC(=O)c1cc[c]s1	143.8
C-C	C#Cc1cc[c]s1 + N[C]=O	105.1
C-N	C#Cc1ccc([C]=O)s1 + amino radical, [NH2]	97.3
C-H	[C]#Cc1ccc(C(N)=O)s1 + hydrogen atom, [H]	127.6
C-H	C#Cc1[c]cc(C(N)=O)s1 + hydrogen atom, [H]	116.6
C-H	C#Cc1c[c]c(C(N)=O)s1 + hydrogen atom, [H]	114.7
N-H	C#Cc1ccc(C([NH])=O)s1 + hydrogen atom, [H]	110.5

**C#Cc1ccc(C=C)s1**

bond	radicals formed	bond dissociation enthalpy (kcal/mol)
C-C	[C]#C + C=Cc1cc[c]s1	144.4
C-C	C#Cc1cc[c]s1 + vinyl radical, [CH]=C	121.9
C-H	[C]#Cc1ccc(C=C)s1 + hydrogen atom, [H]	124.5
C-H	C#Cc1[c]cc(C=C)s1 + hydrogen atom, [H]	116.6
C-H	C#Cc1c[c]c(C=C)s1 + hydrogen atom, [H]	115.9
C-H	C#Cc1ccc([C]=C)s1 + hydrogen atom, [H]	100.4
C-H	[CH]=Cc1ccc(C#C)s1 + hydrogen atom, [H]	111.8

**C#Cc1ccc(CC)s1**

bond	radicals formed	bond dissociation enthalpy (kcal/mol)
C-C	[C]#C + CCc1cc[c]s1	144.4
C-C	C#Cc1cc[c]s1 + ethyl radical, [CH2]C	107.4
C-C	C#Cc1ccc([CH2])s1 + methyl radical, [CH3]	73.7
C-H	[C]#Cc1ccc(CC)s1 + hydrogen atom, [H]	125.0
C-H	C#Cc1[c]cc(CC)s1 + hydrogen atom, [H]	116.3
C-H	C#Cc1c[c]c(CC)s1 + hydrogen atom, [H]	115.5
C-H	C#Cc1ccc([CH]C)s1 + hydrogen atom, [H]	82.7
C-H	C#Cc1ccc(C[CH2])s1 + hydrogen atom, [H]	101.7

**C#Cc1ccc(CN)s1**

bond	radicals formed	bond dissociation enthalpy (kcal/mol)
C-C	[C]#C + NCc1cc[c]s1	144.1
C-C	C#Cc1cc[c]s1 + [CH2]N	100.3
C-N	C#Cc1ccc([CH2])s1 + amino radical, [NH2]	69.2
C-H	[C]#Cc1ccc(CN)s1 + hydrogen atom, [H]	125.3
C-H	C#Cc1[c]cc(CN)s1 + hydrogen atom, [H]	116.3
C-H	C#Cc1c[c]c(CN)s1 + hydrogen atom, [H]	115.3
C-H	C#Cc1ccc([CH]N)s1 + hydrogen atom, [H]	78.0
N-H	C#Cc1ccc(C[NH])s1 + hydrogen atom, [H]	101.1

**C#Cc1ccc(N(C)C)s1**

bond	radicals formed	bond dissociation enthalpy (kcal/mol)
C-C	[C]#C + CN(C)c1cc[c]s1	145.1
C-N	C#Cc1cc[c]s1 + C[N]C	99.0
C-N	C#Cc1ccc([N]C)s1 + methyl radical, [CH3]	60.6
C-H	[C]#Cc1ccc(N(C)C)s1 + hydrogen atom, [H]	118.2
C-H	C#Cc1[c]cc(N(C)C)s1 + hydrogen atom, [H]	115.8
C-H	C#Cc1c[c]c(N(C)C)s1 + hydrogen atom, [H]	115.8
C-H	C#Cc1ccc(N([CH2])C)s1 + hydrogen atom, [H]	90.3